Bond strengths of SC1CCCC(C2CC2)C1 (computed, isolated molecules, 298.15 K, from a machine-learned potential, ±2 kJ/mol):

bond: radicals formed | bond dissociation enthalpy (kJ/mol)
C-H: SC1CCCC(C2[CH]C2)C1 + [H] (hydrogen atom) | 455
C-H: SC1CCCC([C]2CC2)C1 + [H] (hydrogen atom) | 446
C-H: SC1CC[CH]C(C2CC2)C1 + [H] (hydrogen atom) | 416
C-H: SC1[CH]C(C2CC2)CCC1 + [H] (hydrogen atom) | 414
C-H: SC1C[CH]CC(C2CC2)C1 + [H] (hydrogen atom) | 414
C-H: SC1[CH]CCC(C2CC2)C1 + [H] (hydrogen atom) | 413
C-C: SC1C[CH]CCC1 + [CH]1CC1 | 411
C-H: SC1CCC[C](C2CC2)C1 + [H] (hydrogen atom) | 402
C-H: S[C]1CCCC(C2CC2)C1 + [H] (hydrogen atom) | 390
S-H: [S]C1CCCC(C2CC2)C1 + [H] (hydrogen atom) | 367
C-S: [SH] (sulfanyl radical) + [CH]1CCCC(C2CC2)C1 | 314